Bracelet cut from diamond, C13H18, heated, 1.5 ps at each temperature, calculated:

temperature (K),bonds left from before heating,pieces,outcome
300,100%,1,holds its shape
700,100%,1,holds its shape
1100,100%,1,holds its shape
1600,100%,1,holds its shape
2200,100%,1,holds its shape

* * *

Chain link cut from zinc sulfide, Zn16S16:

Root-mean-square spreads of the atoms along three axes (Å): as cut 5.5 × 4.1 × 1.0, relaxed 5.0 × 1.9 × 1.2

Energy released: 30.7 eV, ±2%

* * *

Heart cut from different solids and heated, 1.5 ps at each temperature:

| cut from | atoms | 300 K | 700 K | 1100 K | 1600 K | 2200 K |
| --- | --- | --- | --- | --- | --- | --- |
| silver chloride | Ag15Cl15 | loses its shape without heat | loses its shape without heat | loses its shape without heat | loses its shape without heat | loses its shape without heat |
| potassium bromide | K15Br15 | holds its shape | holds its shape | bends but holds | loses its order and draws into a ball | loses its order and sheds a piece |
| zinc oxide | Zn11O11 | bends but holds | rearranges | rearranges | rearranges | rearranges |
| calcium oxide | Ca17O17 | bends but holds | bends but holds | folds up | bends but holds | bends but holds |
| copper | Cu40 | bends but holds | bends but holds | bends but holds | rearranges | loses its order and draws into a ball |
| germanium | Ge31H36 | holds its shape | holds its shape | holds its shape | bends but holds | holds its shape |
| zinc sulfide | Zn12S12 | holds its shape | bends but holds | rearranges | rearranges | loses its order |
| silver | Ag34 | loses its shape without heat | loses its shape without heat | loses its shape without heat | loses its shape without heat | loses its shape without heat |
| table salt | Na18Cl18 | bends but holds | rearranges | loses its order | loses its order | loses its order and sheds a piece |
| silicon | H42Si39 | holds its shape | holds its shape | holds its shape | holds its shape | holds its shape |
| lithium fluoride | Li16F16 | bends but holds | rearranges | rearranges | loses its order | loses its order and sheds a piece |
| gallium nitride | Ga10N10 | loses its shape without heat | loses its shape without heat | loses its shape without heat | loses its shape without heat | loses its shape without heat |

* * *

Pretzel cut from diamond, C40H80, heated, 1.5 ps at each temperature:

| temperature (K) | bonds left from before heating | pieces | outcome |
| --- | --- | --- | --- |
| 300 | 100% | 1 | holds its shape |
| 700 | 100% | 1 | holds its shape |
| 1100 | 100% | 1 | bends but holds |
| 1600 | 100% | 1 | bends but holds |
| 2200 | 100% | 1 | bends but holds |

* * *

Stick-man cut from copper, Cu46:

Root-mean-square spreads of the atoms along three axes (Å): as cut 5.9 × 2.5 × 1.0, relaxed 3.0 × 2.0 × 1.8

Energy released: 20.0 eV, error not measured

As cut (Å):
Cu (-5.37, -1.78, 7.19); Cu (-5.38, -0.03, 9.01); Cu (-3.56, -1.82, -5.38); Cu (-3.58, -1.81, 5.38); Cu (-3.55, 0.01, -7.16); Cu (-3.62, 0.02, -3.60); Cu (-3.59, -0.02, 7.19); Cu (-1.79, -1.77, -7.18); Cu (-1.79, -1.78, -3.60); Cu (-1.80, -1.78, -0.03); Cu (-1.80, -1.78, 3.59); Cu (-1.79, -1.83, 7.21); Cu (-1.82, -1.79, 10.80); Cu (-1.77, -0.01, -5.37); Cu (-1.81, 0.01, -1.81); Cu (-1.81, 0.02, 1.83); Cu (-1.82, 0.01, 5.42); Cu (-1.81, -0.00, 8.99); Cu (-0.03, -3.62, 10.75); Cu (-0.03, -1.79, -1.78); Cu (-0.00, -1.82, 1.76); Cu (-0.01, -1.77, 5.41); Cu (0.01, -1.80, 8.96); Cu (-0.02, 0.01, -3.59); Cu (-0.01, -0.01, -0.01); Cu (-0.00, 0.01, 3.59); Cu (0.00, 0.04, 7.17); Cu (0.01, -0.01, 10.76); Cu (-0.03, 1.77, 8.98); Cu (1.81, -1.81, -7.18); Cu (1.81, -1.84, -3.59); Cu (1.80, -1.83, 0.01); Cu (1.79, -1.84, 3.62); Cu (1.80, -1.80, 7.21); Cu (1.80, -1.77, 10.74); Cu (1.76, 0.01, -5.40); Cu (1.76, -0.01, -1.80); Cu (1.81, 0.00, 1.82); Cu (1.80, -0.01, 5.35); Cu (1.84, -0.03, 8.97); Cu (3.58, -1.82, -5.38); Cu (3.61, -1.84, 8.99); Cu (3.61, -0.00, -7.19); Cu (3.57, 0.00, -3.60); Cu (3.61, -0.01, 7.19); Cu (5.41, 0.00, 8.93)

Relaxed (Å):
Cu (-4.08, 0.15, 5.68); Cu (-2.42, -0.12, 7.58); Cu (-2.75, -3.28, -0.36); Cu (-2.80, -0.76, 3.83); Cu (-1.55, -1.63, -1.84); Cu (-3.42, -0.90, -0.32); Cu (-3.28, 1.56, 3.66); Cu (-0.20, -3.42, -0.64); Cu (-1.29, -1.60, 0.61); Cu (-3.29, -2.14, 1.86); Cu (-1.44, -3.81, 1.62); Cu (-2.29, -3.20, 3.86); Cu (-2.60, -1.87, 5.94); Cu (-1.39, 0.52, -0.58); Cu (-0.92, 2.17, 1.19); Cu (-2.50, 0.28, 1.64); Cu (-0.94, 0.91, 3.37); Cu (-1.85, 1.03, 5.60); Cu (-0.87, -1.98, 7.63); Cu (0.38, 0.05, 1.39); Cu (0.83, -2.78, 1.46); Cu (0.12, -4.08, 3.45); Cu (-0.58, -3.32, 5.61); Cu (-0.24, 2.44, -1.28); Cu (0.98, 2.29, 2.84); Cu (-0.61, -1.65, 3.04); Cu (-0.30, -0.88, 5.29); Cu (0.10, 0.23, 7.29); Cu (0.53, 1.56, 5.24); Cu (0.63, -2.37, -2.69); Cu (0.66, -0.98, -0.76); Cu (2.83, 0.03, -0.11); Cu (2.65, -1.37, 1.83); Cu (1.70, -2.31, 4.01); Cu (1.32, -2.24, 6.70); Cu (-0.07, 0.20, -2.71); Cu (1.46, 2.06, 0.44); Cu (2.98, 1.04, 2.11); Cu (1.37, 0.02, 3.59); Cu (2.20, -0.22, 5.85); Cu (2.35, -2.54, -0.48); Cu (1.72, -4.26, 5.41); Cu (2.46, -0.85, -2.38); Cu (1.84, 1.40, -1.84); Cu (3.66, -0.65, 3.91); Cu (3.48, -2.43, 5.59)

* * *

Tree cut from cubic boron nitride, B10H24N10, heated, 1.5 ps at each temperature:

| temperature (K) | bonds left from before heating | pieces | outcome |
| --- | --- | --- | --- |
| 300 | 100% | 1 | holds its shape |
| 700 | 100% | 1 | holds its shape |
| 1100 | 100% | 1 | holds its shape |
| 1600 | 100% | 1 | holds its shape |
| 2200 | 81% | 2 | loses a piece |

Pieces at the end of 2200 K: B8H18N8 and B2H6N2